# Isomers, computed (gas phase, 298.15 K, from a machine-learned potential, ±0.9 kcal/mol)

## C11H8F3N5O

isomer,ΔH relative to the lowest isomer listed (kcal/mol)
C=Cc1nncc(Cc2ncncc2OC(F)(F)F)n1,12.0
N#C[C@@H](O[C@H](c1cnccn1)c1cc[nH]n1)C(F)(F)F,9.5
O=C(/N=C/c1ccnnc1)c1ccc(NC(F)(F)F)[nH]1,0.0

## C15H24ClN3O3S

isomer,ΔH relative to the lowest isomer listed (kcal/mol)
C#COC[C@@]12N[C@@H](C(=O)NC(C)(C)C)N[C@]1(OC)[C@@](C)(Cl)CS2,9.5
CN(C)[C@@]12O[C@@H]1[C@@H](NC(=O)N[C@@H]1SCC[C@@H]3CCCO[C@@H]31)[C@H]2Cl,0.0